Computed positions (Å), relaxed molecules. Atoms in no particular order

H1: at (-0.382, -1.173, -2.352)
O2: at (0.186, -0.054, 2.358)
H3: at (2.018, -0.174, 3.116)
C4: at (-0.615, -0.118, -2.249)
O5: at (-0.464, 0.494, 1.196)
C6: at (-0.564, -0.438, 0.210)
H7: at (-2.306, -0.344, -0.967)
C8: at (-1.334, 0.153, -0.946)
H9: at (-1.199, 0.221, -3.098)
C10: at (1.579, 0.171, 2.183)
H11: at (1.964, -0.412, 1.349)
Cl12: at (0.937, 0.764, -2.299)
H13: at (-1.493, 1.218, -0.797)
H14: at (1.779, 1.232, 2.044)
O15: at (-0.108, -1.541, 0.250)

Bonds of each atom but hydrogen, with their lengths:
O2: O5 1.440, C10 1.422
C4: H1 1.085, C8 1.513, H9 1.085, Cl12 1.786
O5: O2 1.440, C6 1.360
C6: O5 1.360, C8 1.509, O15 1.194
C8: C4 1.513, C6 1.509, H7 1.092, H13 1.087
C10: O2 1.422, H3 1.087, H11 1.088, H14 1.089
Cl12: C4 1.786
O15: C6 1.194

Double bond: C6=O15

SMILES: COOC(=O)CCCl

Atoms in the order of the SMILES: C10, O2, O5, C6, O15, C8, C4, Cl12

C1: at (0.222, -0.935, 0.019)
H2: at (-1.559, -2.121, 0.313)
N3: at (0.767, 0.269, -0.112)
C4: at (0.488, 2.615, -0.193)
F5: at (0.808, -2.930, -1.056)
C6: at (-0.083, 1.305, -0.053)
C7: at (-1.918, 0.012, 0.251)
C8: at (1.175, -2.097, -0.049)
C9: at (0.960, 3.716, -0.313)
C10: at (-1.139, -1.133, 0.208)
H11: at (1.373, 4.690, -0.416)
H12: at (-2.989, -0.044, 0.392)
H13: at (2.199, -1.771, -0.207)
N14: at (-1.405, 1.237, 0.121)
F15: at (1.104, -2.816, 1.099)

Bonds of each atom but hydrogen, with their lengths:
C1: N3 1.328, C8 1.504, C10 1.388
N3: C1 1.328, C6 1.341
C4: C6 1.436, C9 1.204
F5: C8 1.357
C6: N3 1.341, C4 1.436, N14 1.335
C7: C10 1.386, H12 1.082, N14 1.334
C8: C1 1.504, F5 1.357, H13 1.086, F15 1.356
C9: C4 1.204, H11 1.063
C10: C1 1.388, H2 1.079, C7 1.386
N14: C6 1.335, C7 1.334
F15: C8 1.356

Triple bond: C4#C9
Aromatic bonds: C1:N3, C1:C10, N3:C6, C6:N14, C7:C10, C7:N14

SMILES: C#Cc1nccc(C(F)F)n1

Atoms in the order of the SMILES: C9, C4, C6, N14, C7, C10, C1, C8, F5, F15, N3